## Isomers, computed (isolated molecules, 298.15 K, machine-learned potential, ±0.2 kcal/mol)

### C16H24

| isomer | enthalpy above the lowest of these (kcal/mol) |
| --- | --- |
| CC(C)(C)[C@@H]1CC[C@@H](Cc2ccccc2)C1 | 0.0 |
| CC(C)(C)[C@@H]1CC[C@H](Cc2ccccc2)C1 | 0.2 |

### C9H11N

| isomer | enthalpy above the lowest of these (kcal/mol) |
| --- | --- |
| C#CC[C@H]1C=C[C@H](N)C=C1 | 0.0 |
| C#CC[C@H]1C=C[C@@H](N)C=C1 | 0.1 |

### C9H17NS

| isomer | enthalpy above the lowest of these (kcal/mol) |
| --- | --- |
| C1CNCC[C@@H]2CSC[C@H]2C1 | 0.0 |
| C1CNCC[C@@H]2CSC[C@@H]2C1 | 0.5 |

### C7H12N4O3S2

| isomer | enthalpy above the lowest of these (kcal/mol) |
| --- | --- |
| NS(=O)(=O)[C@@H]1C[C@@H](Nc2cnsc2)OCN1 | 0.0 |
| NS(=O)(=O)[C@@H]1C[C@H](Nc2cnsc2)OCN1 | 0.8 |

### C7H10F2O

| isomer | enthalpy above the lowest of these (kcal/mol) |
| --- | --- |
| CC/C=C/C(=O)CC(F)F | 0.0 |
| CC/C=C\C(=O)CC(F)F | 2.2 |

### C14H24N2O

| isomer | enthalpy above the lowest of these (kcal/mol) |
| --- | --- |
| CC(=O)N[C@@]12CCC[C@@H]1NC[C@H]1CCCC[C@@H]12 | 0.0 |
| CC(=O)N[C@@]12CCC[C@@H]1NC[C@@H]1CCCC[C@H]12 | 0.9 |
| CC(=O)N[C@@]12CCC[C@@H]1NC[C@H]1CCCC[C@H]12 | 3.9 |

### C4H9NO2

| isomer | enthalpy above the lowest of these (kcal/mol) |
| --- | --- |
| NCCCOC=O | 0.0 |
| CN(C)COC=O | 6.9 |
| C=CC(O)(O)CN | 7.2 |
| CO/C=N/COC | 27.1 |

### C11H13NO

| isomer | enthalpy above the lowest of these (kcal/mol) |
| --- | --- |
| C=C/C=C/N[C@@H](C=C)c1ccco1 | 0.0 |
| C=C/C=C\N[C@@H](C=C)c1ccco1 | 0.8 |